Deprotonation enthalpies of COC(C)(O)C#N, calculated (isolated molecules, 298.15 K, from a machine-learned potential, ±0.4 kcal/mol):

ion formed: atom, deprotonation enthalpy (kcal/mol)
COC(C)([O-])C#N: O, 344.6